Bond dissociation enthalpies (calculated, isolated molecules, 298.15 K, from a machine-learned potential, ±0.4 kcal/mol):

**CCCC(=N)O**

bond	radicals formed	bond dissociation enthalpy (kcal/mol)
C-C	[CH3] + [CH2]CC(=N)O	89.2
C-C	[CH2]C + [CH2]C(=N)O	82.3
C-C	[CH2]CC + N=[C]O	95.1
C-O	CCC[C]=N + [OH]	107.2
C-H	[CH2]CCC(=N)O + [H]	101.6
C-H	C[CH]CC(=N)O + [H]	99.1
C-H	CC[CH]C(=N)O + [H]	92.0
N-H	CCCC(=[N])O + [H]	98.3
O-H	CCCC(=N)[O] + [H]	100.2

**COC(=O)CC(=N)O**

bond	radicals formed	bond dissociation enthalpy (kcal/mol)
C-O	[CH3] + N=C(O)CC([O])=O	90.0
C-O	C[O] + N=C(O)C[C]=O	101.0
C-C	CO[C]=O + [CH2]C(=N)O	86.2
C-C	[CH2]C(=O)OC + N=[C]O	90.7
C-O	COC(=O)C[C]=N + [OH]	109.5
C-H	[CH2]OC(=O)CC(=N)O + [H]	99.9
C-H	COC(=O)[CH]C(=N)O + [H]	90.3
N-H	COC(=O)CC(=[N])O + [H]	100.3
O-H	COC(=O)CC(=N)[O] + [H]	101.7

**COCC(=N)O**

bond	radicals formed	bond dissociation enthalpy (kcal/mol)
C-O	[CH3] + N=C(O)C[O]	84.2
C-O	C[O] + [CH2]C(=N)O	78.9
C-C	[CH2]OC + N=[C]O	91.9
C-O	COC[C]=N + [OH]	109.4
C-H	[CH2]OCC(=N)O + [H]	97.1
C-H	CO[CH]C(=N)O + [H]	87.9
N-H	COCC(=[N])O + [H]	101.6
O-H	COCC(=N)[O] + [H]	103.5

**CP(C)CC(=N)O**

bond	radicals formed	bond dissociation enthalpy (kcal/mol)
C-P	[CH3] + C[P]CC(=N)O	75.0
C-P	C[P]C + [CH2]C(=N)O	67.4
C-C	[CH2]P(C)C + N=[C]O	91.1
C-O	CP(C)C[C]=N + [OH]	107.4
C-H	[CH2]P(C)CC(=N)O + [H]	97.7
C-H	CP(C)[CH]C(=N)O + [H]	91.5
N-H	CP(C)CC(=[N])O + [H]	98.8
O-H	CP(C)CC(=N)[O] + [H]	99.9

**CS(=O)CC(=N)O**

bond	radicals formed	bond dissociation enthalpy (kcal/mol)
C-S	[CH3] + N=C(O)C[S]=O	58.4
C-S	C[S]=O + [CH2]C(=N)O	49.8
C-C	[CH2]S(C)=O + N=[C]O	97.5
C-O	CS(=O)C[C]=N + [OH]	110.0
C-H	[CH2]S(=O)CC(=N)O + [H]	102.7
C-H	CS(=O)[CH]C(=N)O + [H]	94.5
N-H	CS(=O)CC(=[N])O + [H]	100.4
O-H	CS(=O)CC(=N)[O] + [H]	102.5

**C[Si](C)(C)CC(=N)O**

bond	radicals formed	bond dissociation enthalpy (kcal/mol)
C-Si	[CH3] + C[Si](C)CC(=N)O	92.9
C-Si	C[Si](C)C + [CH2]C(=N)O	86.7
C-C	[CH2][Si](C)(C)C + N=[C]O	95.5
C-O	C[Si](C)(C)C[C]=N + [OH]	107.4
C-H	[CH2][Si](C)(C)CC(=N)O + [H]	101.4
C-H	C[Si](C)(C)[CH]C(=N)O + [H]	93.8
N-H	C[Si](C)(C)CC(=[N])O + [H]	99.1
O-H	C[Si](C)(C)CC(=N)[O] + [H]	99.3